**Electron affinities of radicals (calculated, gas phase, 298.15 K, from a machine-learned potential, ±0.6 kcal/mol)**

radical,anion,electron affinity (kcal/mol)
[NH]C(=O)c1ccc2nc(C(F)(F)F)[nH]c2c1,[NH-]C(=O)c1ccc2nc(C(F)(F)F)[nH]c2c1,76.6
NC(=O)c1ccc2c(c1)[N]C(C(F)(F)F)=N2,NC(=O)c1ccc2nc(C(F)(F)F)[n-]c2c1,94.1